Distorted molecules, computed positions (Å) and forces (kcal/mol/Å, ±0.2). Atoms in the order of the SMILES, hydrogens last

O=C=C(CC(F)(F)F)c1ccco1:

Energy above the relaxed shape: 23.6 kcal/mol

atom x y z Fx Fy Fz
O1 2.348 -2.144 -1.071 109.4 -132.7 -59.2
C2 1.707 -1.360 -0.661 -160.8 198.3 71.9
C3 0.855 -0.272 -0.328 60.6 -56.2 -38.8
C4 1.000 1.004 -1.179 0.0 -24.0 41.4
C5 -0.004 1.093 -2.298 9.6 -36.9 14.2
F6 0.176 2.249 -2.914 -17.3 4.1 -11.3
F7 -1.241 0.892 -1.873 -18.0 29.2 6.9
F8 0.142 0.073 -3.170 19.3 11.4 -10.5
C9 -0.051 -0.441 0.773 50.3 -49.1 -41.2
C10 -1.012 0.317 1.224 -39.1 44.1 33.4
C11 -1.523 -0.349 2.394 -17.0 29.9 1.8
C12 -0.841 -1.465 2.530 33.2 -41.4 -38.6
O13 0.077 -1.644 1.436 -29.7 38.6 35.9
H14 1.983 1.003 -1.654 -1.6 9.3 6.2
H15 0.869 1.813 -0.412 5.0 -4.2 -28.7
H16 -1.263 1.312 0.893 -1.8 -4.0 -2.3
H17 -2.301 -0.003 3.051 -0.1 0.0 0.0
H18 -0.920 -2.326 3.121 -2.1 -16.4 18.8

Bond to hydrogen, length, relaxed length, force on H away from its neighbour:
C4–H14 1.092 1.088 -4.1
C4–H15 1.122 1.089 -23.2
C10–H16 1.078 1.075 -2.6
C11–H17 1.075 1.075 0.1
C12–H18 1.047 1.073 24.3

C=C[C@@H]1CC[C@H]1c1ccccc1:

Energy above the relaxed shape: 29.3 kcal/mol

atom x y z Fx Fy Fz
C1 2.645 -0.905 1.719 111.3 -143.1 169.9
C2 1.804 -0.022 1.913 -104.9 116.4 -21.7
C3 1.308 0.693 0.710 -15.1 16.1 -1.7
C4 1.357 2.240 0.699 -0.4 0.4 -0.7
C5 0.012 2.243 -0.054 -0.4 0.2 -0.4
C6 -0.227 0.812 0.478 1.1 0.8 -1.3
C7 -0.920 -0.197 -0.385 -0.2 0.9 0.4
C8 -1.953 0.193 -1.237 -0.2 0.9 -0.1
C9 -2.608 -0.738 -2.035 0.2 -0.5 -0.3
C10 -2.232 -2.077 -1.995 -0.5 -0.1 -0.4
C11 -1.202 -2.475 -1.150 0.4 -0.1 0.3
C12 -0.552 -1.542 -0.349 -0.5 -0.3 -0.7
H13 3.039 -1.477 2.813 -22.2 33.3 -70.9
H14 3.147 -1.347 0.973 26.4 -18.3 -74.1
H15 1.387 0.301 2.863 5.9 -6.5 0.1
H16 1.777 0.295 -0.193 -0.4 0.1 0.9
H17 2.216 2.711 0.227 -0.2 0.4 -0.1
H18 1.244 2.632 1.710 0.2 0.0 -0.3
H19 -0.716 3.012 0.196 -0.2 0.3 -0.1
H20 0.162 2.228 -1.134 -0.1 0.0 0.4
H21 -0.716 0.872 1.455 -0.4 -0.2 0.3
H22 -2.243 1.236 -1.281 0.3 -0.6 0.1
H23 -3.405 -0.419 -2.692 -0.1 0.0 0.0
H24 -2.735 -2.801 -2.621 0.2 0.1 0.3
H25 -0.902 -3.513 -1.116 -0.1 -0.1 0.0
H26 0.250 -1.858 0.305 0.0 -0.1 0.2

Bond to hydrogen, length, relaxed length, force on H away from its neighbour:
C1–H13 1.296 1.081 -81.3
C1–H14 1.002 1.082 76.5
C2–H15 1.087 1.087 -4.1
C3–H16 1.093 1.093 -1.0
C4–H17 1.087 1.087 0.1
C4–H18 1.090 1.090 -0.3
C5–H19 1.088 1.088 0.3
C5–H20 1.090 1.090 -0.4
C6–H21 1.094 1.094 0.4
C8–H22 1.083 1.083 -0.7
C9–H23 1.081 1.081 0.1
C10–H24 1.081 1.081 -0.3
C11–H25 1.081 1.081 0.1
C12–H26 1.082 1.082 0.2

Cc1ccc(CC(=O)N(C)CF)cc1:

Energy above the relaxed shape: 51.7 kcal/mol

atom x y z Fx Fy Fz
C1 2.361 2.898 2.149 83.7 -65.6 0.3
C2 1.718 2.053 1.098 73.6 -21.6 79.0
C3 2.152 0.740 0.889 -37.6 33.2 -27.0
C4 1.539 -0.045 -0.027 -21.1 6.7 -22.9
C5 0.480 0.447 -0.773 -33.1 85.8 19.3
C6 -0.215 -0.308 -1.791 -10.8 -56.5 -87.1
C7 -0.441 -1.800 -1.409 6.7 -68.2 22.7
O8 0.286 -2.794 -1.771 -57.1 90.8 23.0
N9 -1.533 -2.013 -0.451 95.8 25.3 -73.7
C10 -1.828 -3.372 -0.171 -31.9 -25.9 39.5
C11 -2.409 -0.925 -0.193 -42.2 -171.6 59.1
F12 -3.390 -0.947 -1.064 -53.3 20.5 -55.2
C13 0.027 1.794 -0.532 -6.2 -21.2 5.0
C14 0.666 2.539 0.510 -108.6 14.1 -103.4
H15 2.832 2.282 2.981 -10.3 10.0 -25.4
H16 1.729 3.503 2.639 -57.5 54.4 31.5
H17 3.184 3.480 1.734 -1.4 3.0 -0.7
H18 2.906 0.335 1.421 57.4 -21.3 41.3
H19 1.839 -1.019 -0.263 14.2 -31.2 2.2
H20 0.481 -0.401 -2.705 -24.8 3.5 26.1
H21 -1.212 0.109 -2.210 39.7 -8.3 22.9
H22 -0.981 -4.058 -0.307 -5.2 16.3 -7.0
H23 -2.074 -3.412 0.915 -1.0 -4.7 -13.4
H24 -2.716 -3.752 -0.718 13.2 4.8 2.8
H25 -1.927 -0.097 -0.129 64.8 124.7 2.1
H26 -2.873 -1.218 0.757 2.9 14.7 5.9
H27 -0.890 2.228 -1.081 38.4 -19.8 20.8
H28 0.190 3.494 0.665 12.0 8.0 12.3

Bond to hydrogen, length, relaxed length, force on H away from its neighbour:
C1–H15 1.137 1.088 -28.3
C1–H16 1.003 1.089 84.5
C1–H17 1.090 1.090 0.8
C3–H18 1.008 1.082 73.3
C4–H19 1.046 1.083 32.6
C6–H20 1.153 1.089 -36.0
C6–H21 1.159 1.089 -45.4
C10–H22 1.098 1.084 -13.3
C10–H23 1.114 1.089 -12.7
C10–H24 1.110 1.089 -13.6
C11–H25 0.960 1.084 140.2
C11–H26 1.097 1.087 0.0
C13–H27 1.154 1.082 -47.9
C14–H28 1.078 1.082 3.6

O=[N+]([O-])c1ccc(S)[nH]1:

Energy above the relaxed shape: 9.8 kcal/mol

atom x y z Fx Fy Fz
O1 0.665 -2.463 -1.410 0.7 0.3 2.0
N2 0.906 -2.076 -0.268 1.4 -5.0 -1.9
O3 1.493 -2.716 0.591 -0.1 0.2 0.2
C4 0.458 -0.769 0.073 -11.5 22.9 -5.1
C5 0.567 -0.070 1.253 0.9 -5.6 -4.1
C6 -0.049 1.177 1.019 2.1 24.5 35.7
C7 -0.543 1.303 -0.230 34.2 -116.3 -44.5
S8 -1.295 2.451 -1.200 -16.0 29.3 -13.2
N9 -0.186 -0.016 -0.855 -12.7 47.8 23.9
H10 1.033 -0.430 2.152 -0.4 1.2 0.4
H11 -0.154 1.990 1.714 3.4 -1.5 7.6
H12 -2.556 2.053 -0.985 -1.4 1.0 -0.4
H13 -0.369 -0.309 -1.799 -0.6 1.1 -0.6

Bond to hydrogen, length, relaxed length, force on H away from its neighbour:
C5–H10 1.075 1.075 -0.2
C6–H11 1.075 1.075 3.4
S8–H12 1.340 1.340 1.0
N9–H13 1.005 1.005 0.4

CC(C)[C@@H]1CCC=C1CCl:

Energy above the relaxed shape: 7.7 kcal/mol

atom x y z Fx Fy Fz
C1 0.761 -0.404 1.812 -46.8 14.6 59.3
C2 -0.525 -0.702 1.047 17.3 -7.2 -6.4
C3 -0.824 -2.190 1.062 19.8 -9.0 7.1
C4 -0.422 -0.223 -0.391 -20.7 36.3 -16.0
C5 0.672 -0.810 -1.276 34.9 8.2 9.7
C6 1.176 0.346 -2.224 -55.2 -18.0 5.4
C7 0.691 1.569 -1.542 -11.7 32.4 17.0
C8 -0.178 1.317 -0.533 9.9 -29.0 -19.2
C9 -0.898 2.301 0.286 -5.6 10.6 24.1
Cl10 -2.699 2.272 -0.032 10.3 -2.8 1.7
H11 1.593 -0.969 1.515 25.0 -16.1 -12.8
H12 0.976 0.662 1.809 6.3 0.8 -5.2
H13 0.553 -0.640 2.909 10.3 2.9 -28.7
H14 -1.358 -0.178 1.526 1.4 1.1 -1.2
H15 0.007 -2.768 0.623 -4.0 6.8 2.4
H16 -1.694 -2.426 0.482 -14.5 -2.4 -4.3
H17 -0.938 -2.560 2.083 -3.9 0.7 -1.5
H18 -1.408 -0.428 -0.849 5.6 3.0 0.8
H19 1.541 -1.069 -0.625 -13.1 0.5 -10.6
H20 0.371 -1.715 -1.788 -1.0 -0.9 -4.6
H21 0.712 0.283 -3.220 2.3 -1.5 3.9
H22 2.205 0.355 -2.358 44.7 -4.2 -5.4
H23 0.995 2.599 -1.864 -8.6 -24.7 8.4
H24 -0.596 3.327 0.084 1.1 -2.8 -2.0
H25 -0.790 2.125 1.385 -3.8 0.5 -21.8

Bond to hydrogen, length, relaxed length, force on H away from its neighbour:
C1–H11 1.049 1.090 32.1
C1–H12 1.087 1.090 2.0
C1–H13 1.141 1.089 -30.1
C2–H14 1.094 1.096 -1.1
C3–H15 1.103 1.092 -7.5
C3–H16 1.072 1.090 14.6
C3–H17 1.092 1.089 -1.2
C4–H18 1.106 1.096 -5.9
C5–H19 1.116 1.091 -16.5
C5–H20 1.082 1.088 3.2
C6–H21 1.101 1.093 -4.4
C6–H22 1.038 1.090 45.0
C7–H23 1.121 1.081 -27.4
C9–H24 1.088 1.086 -2.0
C9–H25 1.118 1.088 -21.9

c1coc(CCC[C@@H]2CO2)c1:

Energy above the relaxed shape: 116.9 kcal/mol

atom x y z Fx Fy Fz
C1 0.279 3.520 -0.465 2.6 -3.0 -294.1
C2 0.620 2.920 -1.821 -13.4 -25.6 38.6
O3 1.109 1.537 -1.478 -17.2 91.0 -80.3
C4 1.223 1.495 -0.187 -9.0 -35.4 12.3
C5 1.768 0.089 0.269 -26.4 41.3 67.7
C6 0.891 -1.085 -0.159 -52.0 71.7 56.4
C7 -0.559 -0.983 0.371 -1.2 33.7 -90.3
C8 -1.398 -2.073 -0.102 -37.3 -78.5 93.6
C9 -2.399 -2.791 0.832 64.9 40.0 40.0
O10 -1.094 -3.351 0.808 -2.3 12.9 -66.2
C11 0.630 2.664 0.324 132.2 -223.7 329.6
H12 0.028 4.433 -0.415 -48.3 146.8 16.1
H13 0.471 3.168 -2.935 5.5 -14.9 52.0
H14 2.781 -0.156 -0.106 -7.4 18.9 11.4
H15 1.695 0.169 1.474 17.1 -9.6 -61.0
H16 0.814 -1.107 -1.172 4.8 -11.7 -68.8
H17 1.258 -1.917 0.289 32.7 -63.0 16.2
H18 -1.062 -0.082 -0.026 11.2 3.1 1.2
H19 -0.652 -0.916 1.372 2.7 2.0 78.6
H20 -1.637 -2.285 -1.108 11.6 -6.8 -24.4
H21 -3.185 -3.361 0.439 -21.2 -16.7 -16.0
H22 -2.486 -2.496 1.899 -20.5 14.8 -23.1
H23 0.854 2.679 1.618 -29.0 12.5 -89.5

Bond to hydrogen, length, relaxed length, force on H away from its neighbour:
C1–H12 0.948 1.076 155.0
C2–H13 1.151 1.074 -54.3
C5–H14 1.108 1.092 -14.8
C5–H15 1.210 1.090 -62.4
C6–H16 1.016 1.092 68.5
C6–H17 1.014 1.090 70.7
C7–H18 1.106 1.092 -3.0
C7–H19 1.008 1.094 78.0
C8–H20 1.056 1.086 22.0
C9–H21 1.047 1.082 31.0
C9–H22 1.110 1.083 -16.7
C11–H23 1.313 1.076 -93.0